**Calculated conformers of FC(F)/C=C/C=N/C(F)F (gas phase, atoms numbered as in the SMILES, hydrogens last, ±0.4 kJ/mol)**

conformer: shape | energy above the lowest (kJ/mol)
1: F1-C2-C4-C5 -8°; C4-C5-C6-N7 180°; C6-N7-C8-F9 10° | 0.00
2: F1-C2-C4-C5 122°; C4-C5-C6-N7 180°; C6-N7-C8-F9 -60° | 6.21
3: F1-C2-C4-C5 120°; C4-C5-C6-N7 -7°; C6-N7-C8-F9 -129° | 8.44
4: F1-C2-C4-C5 -121°; C4-C5-C6-N7 0°; C6-N7-C8-F9 -59° | 16.59